**Computed dissociation curves (gas phase, molecules kept rigid in the shapes that they have in contact, zero with the same shapes far apart, ±0.4 kJ/mol)**

**[SiH4] and carbon disulfide (S=C=S), Si···S**

distance (Å): interaction energy (kJ/mol)
3.40: -3.2
3.60: -6.4
3.80: -7.2
4.00: -6.8
4.20: -5.9
4.50: -4.5
4.80: -3.3
5.30: -1.8
5.80: -1.0
6.80: -0.4
7.80: -0.2
9.80: 0.0

**C/N=C(/C)OC and uracil (O=c1cc[nH]c(=O)[nH]1), N···H**

1.41: -25.3
1.61: -52.6
1.81: -58.7
2.01: -55.5
2.21: -48.9
2.51: -38.1
2.81: -28.8
3.31: -18.1
3.81: -11.8
4.81: -5.7
5.81: -3.2
7.81: -1.3

**thiophene (c1ccsc1) and hydrogen ([H][H]), S···H**

2.76: -2.0
2.96: -3.9
3.16: -4.3
3.36: -4.0
3.56: -3.5
3.86: -2.7
4.16: -2.0
4.66: -1.2
5.16: -0.7
6.16: -0.2
7.16: -0.1
9.16: 0.0

**C=CCNC=C and methyl formate (COC=O), H···O**

1.72: -11.5
1.92: -21.8
2.12: -24.0
2.32: -22.7
2.52: -20.0
2.82: -15.6
3.12: -11.7
3.62: -7.2
4.12: -4.5
5.12: -2.0
6.12: -1.0
8.12: -0.3

**N[C@@](O)(F)CCl and fluoroform (FC(F)F), Cl···C**

3.11: -11.3
3.31: -17.8
3.51: -19.4
3.71: -18.4
3.91: -16.4
4.21: -13.0
4.51: -10.0
5.01: -6.3
5.51: -4.1
6.51: -1.9
7.51: -1.0
9.51: -0.4

**CC#CCCl and fluorobenzene (Fc1ccccc1), Cl···C**

3.33: -7.7
3.53: -14.7
3.73: -16.3
3.93: -15.4
4.13: -13.5
4.43: -10.4
4.73: -7.8
5.23: -4.7
5.73: -2.9
6.73: -1.2
7.73: -0.6
9.73: -0.2